## Computed conformers (gas phase, atoms numbered as in the SMILES, hydrogens last, from a machine-learned potential, ±0.004 eV)

### N#Cc1cc2c(c(NO)c1)CCCC2

conformer	shape	ΔE (eV)
1	C6-C7-N8-O9 -165°; C7-N8-O9-H17 -122°	0.000
2	C6-C7-N8-O9 -162°; C7-N8-O9-H17 -121°	0.014
3	C6-C7-N8-O9 -165°; C7-N8-O9-H17 -122°	0.144
4	C6-C7-N8-O9 -61°; C7-N8-O9-H17 -117°	0.156
5	C6-C7-N8-O9 -60°; C7-N8-O9-H17 -117°	0.261

### N#Cc1cc2c(cn1)ncc1c(CN)nncc12

conformer	shape	ΔE (eV)
1	C11-C12-C13-N14 -65°; C12-C13-N14-H24 -66°	0.000
2	C11-C12-C13-N14 180°; C12-C13-N14-H24 58°	0.046
3	C11-C12-C13-N14 -81°; C12-C13-N14-H24 59°	0.068
4	C11-C12-C13-N14 -73°; C12-C13-N14-H24 -164°	0.134

### N#Cc1cc2ccc(/N=N/[C@H]3Cc4c[nH]cc43)nc2cn1

conformer	shape	ΔE (eV)
1	C7-C8-N9-N10 -15°; N9-N10-C11-C12 138°	0.000
2	C7-C8-N9-N10 -24°; N9-N10-C11-C12 133°	0.001
3	C7-C8-N9-N10 19°; N9-N10-C11-C12 141°	0.008

### N#Cc1cc2cnnnc2c(C(N)=O)c1CCO

conformer	shape	ΔE (eV)
1	C10-C11-C12-N13 42°; C11-C12-N13-H21 -28°; C11-C15-C16-C17 -101°; C15-C16-C17-O18 49°; C16-C17-O18-H27 42°; hydrogen bond N13-H···N9 2.06 Å; hydrogen bond O18-H···O14 1.88 Å	0.000
2	C10-C11-C12-N13 -46°; C11-C12-N13-H21 31°; C11-C15-C16-C17 -82°; C15-C16-C17-O18 -56°; C16-C17-O18-H27 -68°; hydrogen bond N13-H···N9 2.12 Å	0.129
3	C10-C11-C12-N13 43°; C11-C12-N13-H21 -173°; C11-C15-C16-C17 -100°; C15-C16-C17-O18 -170°; C16-C17-O18-H27 73°; hydrogen bond N13-H···N9 2.09 Å	0.163
4	C10-C11-C12-N13 44°; C11-C12-N13-H21 -173°; C11-C15-C16-C17 -99°; C15-C16-C17-O18 -175°; C16-C17-O18-H27 -172°; hydrogen bond N13-H···N9 2.09 Å	0.178